Enthalpies of homolysis, computed (isolated molecules, 298.15 K, some bonds left out, from a machine-learned potential, ±0.02 eV)

C=CCC1(O)CC1(N)Cl

bond	radicals formed	enthalpy of homolysis (eV)
C-C	vinyl radical ([CH]=C) + [CH2]C1(O)CC1(N)Cl	4.284
C-C	allyl radical ([CH2]C=C) + NC1(Cl)C[C]1O	3.543
C-O	C=CC[C]1CC1(N)Cl + hydroxyl radical ([OH])	4.468
C-N	C=CCC1(O)C[C]1Cl + amino radical ([NH2])	4.210
C-Cl	C=CCC1(O)C[C]1N + chlorine atom ([Cl])	3.766
C-H	[CH]=CCC1(O)CC1(N)Cl + hydrogen atom ([H])	4.820
C-H	C=[C]CC1(O)CC1(N)Cl + hydrogen atom ([H])	4.714
C-H	C=C[CH]C1(O)CC1(N)Cl + hydrogen atom ([H])	3.772
C-H	C=CCC1(O)[CH]C1(N)Cl + hydrogen atom ([H])	4.734

COc1ccc2c(F)ccc(S)c2c1OC

bond	radicals formed	enthalpy of homolysis (eV)
C-O	methyl radical ([CH3]) + COc1c([O])ccc2c(F)ccc(S)c12	2.452
C-O	methoxy radical (C[O]) + COc1[c]ccc2c(F)ccc(S)c12	4.240
C-F	COc1ccc2[c]ccc(S)c2c1OC + fluorine atom ([F])	5.494
C-S	COc1ccc2c(F)cc[c]c2c1OC + sulfanyl radical ([SH])	3.720
C-O	COc1[c]c2c(S)ccc(F)c2cc1 + methoxy radical (C[O])	4.009
C-O	COc1ccc2c(F)ccc(S)c2c1[O] + methyl radical ([CH3])	2.140
C-H	[CH2]Oc1ccc2c(F)ccc(S)c2c1OC + hydrogen atom ([H])	4.226
C-H	COc1[c]cc2c(F)ccc(S)c2c1OC + hydrogen atom ([H])	4.874
C-H	COc1c[c]c2c(F)ccc(S)c2c1OC + hydrogen atom ([H])	4.957
C-H	COc1ccc2c(F)[c]cc(S)c2c1OC + hydrogen atom ([H])	5.021
C-H	COc1ccc2c(F)c[c]c(S)c2c1OC + hydrogen atom ([H])	4.908
S-H	COc1ccc2c(F)ccc([S])c2c1OC + hydrogen atom ([H])	3.453
C-H	[CH2]Oc1c(OC)ccc2c(F)ccc(S)c12 + hydrogen atom ([H])	4.288

CC(=O)OCC(S)Br

bond	radicals formed	enthalpy of homolysis (eV)
C-C	methyl radical ([CH3]) + O=[C]OCC(S)Br	4.154
C-O	acetyl radical (C[C]=O) + [O]CC(S)Br	4.344
C-O	CC([O])=O + [CH2]C(S)Br	3.765
C-C	[CH2]OC(C)=O + S[CH]Br	3.618
C-S	CC(=O)OC[CH]Br + sulfanyl radical ([SH])	3.125
C-Br	CC(=O)OC[CH]S + bromine atom ([Br])	2.664
C-H	[CH2]C(=O)OCC(S)Br + hydrogen atom ([H])	4.301
C-H	CC(=O)O[CH]C(S)Br + hydrogen atom ([H])	4.189
C-H	CC(=O)OC[C](S)Br + hydrogen atom ([H])	4.004
S-H	CC(=O)OCC([S])Br + hydrogen atom ([H])	3.803

FC(F)(F)C1CS1

bond	radicals formed	enthalpy of homolysis (eV)
C-F	fluorine atom ([F]) + F[C](F)C1CS1	5.376
C-C	F[C](F)F + [CH]1CS1	4.313
C-H	FC(F)(F)[C]1CS1 + hydrogen atom ([H])	4.426
C-H	FC(F)(F)C1[CH]S1 + hydrogen atom ([H])	4.436

COC(=O)c1ccc(O)[nH]1

bond	radicals formed	enthalpy of homolysis (eV)
C-O	methyl radical ([CH3]) + [O]C(=O)c1ccc(O)[nH]1	3.789
C-O	methoxy radical (C[O]) + O=[C]c1ccc(O)[nH]1	4.329
C-C	CO[C]=O + Oc1cc[c][nH]1	5.201
C-O	COC(=O)c1cc[c][nH]1 + hydroxyl radical ([OH])	5.052
C-H	[CH2]OC(=O)c1ccc(O)[nH]1 + hydrogen atom ([H])	4.287
C-H	COC(=O)c1[c]cc(O)[nH]1 + hydrogen atom ([H])	5.205
C-H	COC(=O)c1c[c]c(O)[nH]1 + hydrogen atom ([H])	5.215
O-H	COC(=O)c1ccc([O])[nH]1 + hydrogen atom ([H])	3.062
N-H	COC(=O)C1=CC=C(O)[N]1 + hydrogen atom ([H])	3.725

C=C(C)COP(=O)(OC)OC

bond	radicals formed	enthalpy of homolysis (eV)
C-C	C=[C]COP(=O)(OC)OC + methyl radical ([CH3])	4.404
C-C	C=[C]C + [CH2]OP(=O)(OC)OC	4.276
C-O	[CH2]C(=C)C + COP([O])(=O)OC	3.399
O-P	C=C(C)C[O] + CO[P](=O)OC	4.893
O-P	C=C(C)CO[P](=O)OC + methoxy radical (C[O])	4.892
C-O	C=C(C)COP([O])(=O)OC + methyl radical ([CH3])	3.899
C-H	[CH]=C(C)COP(=O)(OC)OC + hydrogen atom ([H])	4.877
C-H	[CH2]C(=C)COP(=O)(OC)OC + hydrogen atom ([H])	3.877
C-H	C=C(C)[CH]OP(=O)(OC)OC + hydrogen atom ([H])	3.687
C-H	[CH2]OP(=O)(OC)OCC(=C)C + hydrogen atom ([H])	4.319

methylphosphonic acid (CP(=O)(O)O)

bond	radicals formed	enthalpy of homolysis (eV)
C-P	methyl radical ([CH3]) + O=[P](O)O	4.091
O-P	C[P](=O)O + hydroxyl radical ([OH])	5.277
C-H	[CH2]P(=O)(O)O + hydrogen atom ([H])	4.504
O-H	CP([O])(=O)O + hydrogen atom ([H])	4.976

NNc1ncns1

bond	radicals formed	enthalpy of homolysis (eV)
N-N	amino radical ([NH2]) + [NH]c1ncns1	2.501
C-N	[NH]N + [c]1ncns1	3.879
N-H	[NH]Nc1ncns1 + hydrogen atom ([H])	3.575
N-H	N[N]c1ncns1 + hydrogen atom ([H])	3.250
C-H	NNc1n[c]ns1 + hydrogen atom ([H])	4.872